**Conformers (calculated, isolated molecules, atoms numbered as in the SMILES, hydrogens last, from a machine-learned potential, ±0.4 kJ/mol)**

**COc1ccc(CO/C=C\c2cccs2)cc1**

conformer	shape	energy above the lowest (kJ/mol)
1	C1-O2-C3-C4 179°; C5-C6-C7-O8 142°; C6-C7-O8-C9 -68°; C7-O8-C9-C10 158°; C9-C10-C11-C12 -179°	0.00
2	C1-O2-C3-C4 -1°; C5-C6-C7-O8 -37°; C6-C7-O8-C9 -68°; C7-O8-C9-C10 158°; C9-C10-C11-C12 6°	4.10
3	C1-O2-C3-C4 180°; C5-C6-C7-O8 -39°; C6-C7-O8-C9 -69°; C7-O8-C9-C10 160°; C9-C10-C11-C12 5°	4.36
4	C1-O2-C3-C4 180°; C5-C6-C7-O8 -138°; C6-C7-O8-C9 65°; C7-O8-C9-C10 -174°; C9-C10-C11-C12 -3°	4.40
5	C1-O2-C3-C4 -179°; C5-C6-C7-O8 -44°; C6-C7-O8-C9 -69°; C7-O8-C9-C10 171°; C9-C10-C11-C12 1°	4.41

**CP(C)/C=C\OCC=O**

conformer	shape	energy above the lowest (kJ/mol)
1	C1-P2-C4-C5 117°; C4-C5-O6-C7 3°; C5-O6-C7-C8 -74°; O6-C7-C8-O9 -6°	0.00
2	C1-P2-C4-C5 -72°; C4-C5-O6-C7 -146°; C5-O6-C7-C8 74°; O6-C7-C8-O9 -171°	2.66
3	C1-P2-C4-C5 169°; C4-C5-O6-C7 173°; C5-O6-C7-C8 -178°; O6-C7-C8-O9 -175°	4.13
4	C1-P2-C4-C5 161°; C4-C5-O6-C7 -165°; C5-O6-C7-C8 77°; O6-C7-C8-O9 -169°	4.24
5	C1-P2-C4-C5 70°; C4-C5-O6-C7 172°; C5-O6-C7-C8 73°; O6-C7-C8-O9 -4°	5.15

**CP(C)/C=C/OCCC#N**

conformer	shape	energy above the lowest (kJ/mol)
1	C1-P2-C4-C5 -130°; C4-C5-O6-C7 0°; C5-O6-C7-C8 -180°; O6-C7-C8-C9 179°	0.00
2	C1-P2-C4-C5 131°; C4-C5-O6-C7 -2°; C5-O6-C7-C8 -177°; O6-C7-C8-C9 66°	2.47
3	C1-P2-C4-C5 -133°; C4-C5-O6-C7 -166°; C5-O6-C7-C8 80°; O6-C7-C8-C9 178°	9.16
4	C1-P2-C4-C5 135°; C4-C5-O6-C7 2°; C5-O6-C7-C8 -94°; O6-C7-C8-C9 75°	9.75
5	C1-P2-C4-C5 128°; C4-C5-O6-C7 -162°; C5-O6-C7-C8 76°; O6-C7-C8-C9 62°	11.62

**CP(C)/C=C/OCCCO**

conformer	shape	energy above the lowest (kJ/mol)
1	C1-P2-C4-C5 130°; C4-C5-O6-C7 0°; C5-O6-C7-C8 180°; O6-C7-C8-C9 -60°; C7-C8-C9-O10 75°	0.00
2	C1-P2-C4-C5 130°; C4-C5-O6-C7 0°; C5-O6-C7-C8 -179°; O6-C7-C8-C9 65°; C7-C8-C9-O10 64°	1.65
3	C1-P2-C4-C5 -130°; C4-C5-O6-C7 -172°; C5-O6-C7-C8 -173°; O6-C7-C8-C9 60°; C7-C8-C9-O10 -75°	7.29
4	C1-P2-C4-C5 -129°; C4-C5-O6-C7 172°; C5-O6-C7-C8 -80°; O6-C7-C8-C9 -177°; C7-C8-C9-O10 -62°	13.38

**CP(C)/C=C\OCCCO**

conformer	shape	energy above the lowest (kJ/mol)
1	C1-P2-C4-C5 -173°; C4-C5-O6-C7 162°; C5-O6-C7-C8 -178°; O6-C7-C8-C9 60°; C7-C8-C9-O10 -77°	0.00
2	C1-P2-C4-C5 -178°; C4-C5-O6-C7 159°; C5-O6-C7-C8 -180°; O6-C7-C8-C9 61°; C7-C8-C9-O10 -76°	0.05
3	C1-P2-C4-C5 75°; C4-C5-O6-C7 164°; C5-O6-C7-C8 178°; O6-C7-C8-C9 62°; C7-C8-C9-O10 -75°	0.13
4	C1-P2-C4-C5 71°; C4-C5-O6-C7 151°; C5-O6-C7-C8 -73°; O6-C7-C8-C9 -58°; C7-C8-C9-O10 -63°	2.85

**CP(C)CO/C=C/[C@H]1CO1**

conformer	shape	energy above the lowest (kJ/mol)
1	C1-P2-C4-O5 -51°; P2-C4-O5-C6 179°; C4-O5-C6-C7 0°; C6-C7-C8-C9 -73°	0.00
2	C1-P2-C4-O5 -51°; P2-C4-O5-C6 -180°; C4-O5-C6-C7 0°; C6-C7-C8-C9 37°	3.29
3	C1-P2-C4-O5 -174°; P2-C4-O5-C6 -179°; C4-O5-C6-C7 0°; C6-C7-C8-C9 -75°	6.04
4	C1-P2-C4-O5 -51°; P2-C4-O5-C6 178°; C4-O5-C6-C7 173°; C6-C7-C8-C9 -72°	7.03
5	C1-P2-C4-O5 -171°; P2-C4-O5-C6 -80°; C4-O5-C6-C7 1°; C6-C7-C8-C9 -73°	8.15